**Calculated geometry (gas phase, Å, at the energy minimum)**

37
C12H17F3N4O
H -1.312 -2.648 0.810
H 0.131 -3.092 -1.129
C -0.096 0.265 -0.276
C -0.529 0.039 1.192
H -0.224 2.132 1.716
C -0.067 1.739 -2.308
O 3.583 1.243 2.035
H 0.266 -1.597 -3.159
H 1.465 -0.578 -2.379
C -0.722 1.486 -0.954
C -0.261 -0.975 -1.171
H -1.792 1.320 -1.102
N 2.387 1.599 1.501
H -1.330 -1.145 -1.336
C -2.060 0.087 1.384
N 2.107 0.363 3.315
C 0.328 -2.213 -0.512
C 0.388 -0.714 -2.527
H 0.317 0.695 -4.161
H 0.247 -3.241 1.380
C -0.244 -2.410 0.876
F -2.728 -0.658 0.497
H -0.206 -1.356 2.640
N 0.028 -1.213 1.667
N 3.346 0.473 3.172
H 0.991 1.973 -2.155
H 0.983 0.446 -0.207
H -0.418 1.063 3.099
H 1.413 -2.098 -0.432
C 0.031 1.153 2.110
H -0.521 2.610 -2.781
F -2.551 1.331 1.299
H -1.244 0.343 -3.439
H -0.624 2.376 -0.331
C 1.502 1.054 2.277
F -2.396 -0.371 2.601
C -0.188 0.518 -3.211
SMILES: FC(F)(F)[C@@]1(Cc2nnon2)NCC[C@@H]2CCCC[C@H]21

37
C12H17F3N4O
N -0.918 -1.719 2.572
H -1.507 -0.279 -3.612
C -0.084 -0.502 -0.453
C 1.336 -0.619 0.170
H -1.744 1.808 -2.289
H -2.834 -0.047 -0.126
C -0.025 1.981 0.039
H -3.273 0.950 -2.326
F 3.412 -1.748 -0.016
C 1.297 -1.379 1.545
C -0.843 0.700 0.154
O -1.599 -1.122 3.583
C -2.248 0.824 -0.435
H -0.977 0.528 1.224
N 0.266 -0.077 3.465
H -0.625 -1.410 -0.166
C -0.108 -0.429 -1.988
H 0.482 0.424 -2.329
N 2.007 0.669 0.191
H 1.083 1.663 1.846
H -2.734 1.701 -0.002
H 1.922 2.671 0.667
H 0.177 2.235 -1.002
C 2.262 -1.514 -0.680
N -0.809 -0.106 4.109
F 2.609 -0.990 -1.846
H -0.584 2.809 0.481
F 1.707 -2.711 -0.921
C -1.533 -0.318 -2.522
H 2.920 0.575 0.615
H 1.223 -2.446 1.338
H -2.090 -1.220 -2.250
C -2.249 0.897 -1.955
C 0.205 -1.068 2.499
C 1.284 1.794 0.776
H 2.243 -1.206 2.055
H 0.351 -1.318 -2.412
SMILES: FC(F)(F)[C@@]1(Cc2nnon2)NCC[C@H]2CCCC[C@H]21

15
C3H7BO3S
H 1.489 2.742 0.591
S -0.332 1.525 1.457
O 1.185 -1.427 -1.395
H 1.881 1.003 0.698
C 1.123 1.733 0.420
H -1.591 -0.429 1.543
O -1.418 2.311 0.832
O -0.587 -2.803 -1.452
C 0.016 -1.644 -1.155
H 0.837 1.614 -0.624
H -1.396 0.272 -1.167
B -0.789 -0.477 -0.477
C -0.633 -0.228 1.052
H 0.079 -3.369 -1.870
H 0.136 -0.823 1.546
SMILES: C[S@@](=O)CBC(=O)O

34
C11H14F3NO3S2
C 2.354 -3.380 -1.881
F 2.593 -3.631 -3.153
H 1.030 0.082 -1.340
H -0.080 1.797 -1.201
C -0.742 -0.908 -0.630
N -3.082 -0.584 0.902
O 1.923 -2.115 -1.773
H -1.915 0.466 -1.837
C -1.633 0.362 -0.788
H 2.606 1.432 -0.069
H -0.884 -1.561 -1.489
C -0.592 3.570 1.281
H -1.173 3.480 2.200
H -1.057 -1.459 0.256
C -0.813 1.615 -0.416
C 0.721 -0.522 -0.482
H 2.838 1.036 1.643
O -4.344 -0.440 1.495
H -4.359 -1.158 2.131
C -0.082 1.399 0.901
C 1.732 -1.644 -0.432
C 2.431 0.683 0.701
O 0.469 2.651 1.265
C -2.914 0.289 -0.008
F 3.469 -3.605 -1.181
F 1.446 -4.264 -1.444
C 0.966 0.293 0.785
H 1.410 -2.479 0.189
H -0.188 4.571 1.175
H -3.698 1.010 -0.219
S -1.703 3.174 -0.147
S 3.252 -0.895 0.272
H -0.830 1.107 1.649
H 0.851 -0.376 1.643
SMILES: O/N=C/[C@@H]1C[C@H]2[C@@H](CS[C@@H]2OC(F)(F)F)[C@H]2OCS[C@@H]21

34
C11H14F3NO3S2
H -2.863 0.818 -0.062
F -3.888 2.908 -0.727
F -3.458 3.261 -2.809
O 2.465 -0.771 -1.704
H 1.106 1.207 1.715
H 1.725 -2.704 -1.882
C 0.870 0.149 1.567
O -2.233 1.833 -1.753
H -0.428 1.831 -0.129
C 0.200 0.136 -1.342
C 1.895 -0.392 0.561
H -1.238 0.483 1.789
C -0.564 0.043 1.052
H 3.441 -2.525 -1.435
C -0.690 0.780 -0.276
N 1.402 0.180 3.894
O 1.474 -0.608 5.049
H 0.792 -1.573 3.009
C 1.661 0.061 -0.882
C -3.468 2.337 -1.866
S 1.956 -2.209 0.465
C -2.102 0.724 -0.835
H 1.764 0.021 5.713
C -0.475 -1.187 -1.714
C 1.019 -0.514 2.898
H 2.084 1.062 -0.994
H -0.203 -1.503 -2.718
H -0.247 -1.980 -1.008
C 2.441 -2.123 -1.300
S -2.271 -0.871 -1.664
H 2.884 -0.051 0.866
H 0.179 0.768 -2.232
H -0.849 -1.005 0.937
F -4.380 1.414 -2.182
SMILES: O/N=C/[C@@H]1C[C@H]2[C@H](CS[C@@H]2OC(F)(F)F)[C@@H]2OCS[C@@H]21

34
C11H14F3NO3S2
H 0.017 1.317 -2.561
N 2.126 2.270 -1.272
H 1.667 4.019 -1.708
H 3.272 -1.954 -1.542
H 2.354 0.342 -0.907
H 0.556 0.159 0.936
H -0.225 -2.754 -1.376
F -0.720 2.882 4.107
H 0.458 -2.289 1.737
C -0.481 0.074 0.598
C -1.341 0.334 1.821
O -0.672 1.333 2.606
O 1.485 -1.933 -0.580
C 0.131 -1.793 -0.984
S -1.518 -1.255 2.704
H 2.194 -3.329 -1.927
C -0.734 -1.366 0.185
C 0.138 -0.775 -2.131
H -1.774 -1.442 -0.155
C 1.659 1.082 -1.277
H -0.775 -0.891 -2.715
H -1.032 -3.184 1.368
S 1.526 -1.349 -3.152
C 2.244 -2.260 -1.716
H -0.592 2.062 -0.264
C -0.720 1.023 -0.564
C -0.587 -2.194 1.452
F -2.273 2.880 2.615
O 1.176 3.195 -1.743
F -2.275 1.387 4.153
H -1.747 0.903 -0.924
C 0.267 0.698 -1.700
C -1.473 2.102 3.358
H -2.331 0.708 1.559
SMILES: O/N=C\[C@@H]1C[C@@H]2[C@H](CS[C@H]2OC(F)(F)F)[C@@H]2OCS[C@@H]21